**Computed heats of reaction (gas phase, 298.15 K, ±0.6 to 1.3 kcal/mol)**

reaction: reaction enthalpy (kcal/mol)
- C#CCC(=O)Nc1cccc(CN)c1 + methane (C) -> C#CCC(=O)Nc1cccc(C)c1 + methylamine (CN): 4.3
- C#CCC(=O)Nc1cccc(CN)c1 + chlorine (ClCl) -> C#CC(Cl)C(=O)Nc1cccc(CN)c1 + hydrogen chloride (Cl): -22.3
- C#CCC(=O)Nc1cccc(CN)c1 + water (O) -> carboxymethylacetylene (C#CCC(=O)O) + NCc1cccc(N)c1: 5.8
- C#CCC(=O)Nc1cccc(CN)c1 + chlorine (ClCl) -> C#CCC(=O)Nc1cccc(C(N)Cl)c1 + hydrogen chloride (Cl): -33.9
- CCC1CC1C=COc1ccccc1 + hydrogen ([H][H]) -> CCC(C)CC=COc1ccccc1: -34.3
- CCC1CC1C=COc1ccccc1 + methane (C) -> ethane (CC) + CC1CC1C=COc1ccccc1: 3.1
- CCC1CC1C=COc1ccccc1 + chlorine (ClCl) -> CCC1CC1C=COc1cccc(Cl)c1 + hydrogen chloride (Cl): -28.5
- CCC1CC1C=COc1ccccc1 + bromine (BrBr) -> CCC1CC1C(Br)C(Br)Oc1ccccc1: -27.4
- CC#CCNC(=O)CCN + chlorine (ClCl) -> NCCC(=O)NCC#CCCl + hydrogen chloride (Cl): -24.2
- CC#CCNC(=O)CCN + chlorine (ClCl) -> CC#CCNC(=O)CC(N)Cl + hydrogen chloride (Cl): -35.5
- CC#CCNC(=O)CCN + methane (C) -> CC#CCNC=O + CCCN: 11.0
- CC#CCNC(=O)CCN + hydrogen ([H][H]) -> CC=CCNC(=O)CCN: -39.7
- C#CCC(=O)NCc1ccccc1 + nitric acid (O[N+](=O)[O-]) -> C#CCC(=O)NCc1ccccc1[N+](=O)[O-] + water (O): -30.4
- C#CCC(=O)NCc1ccccc1 + water (O) -> carboxymethylacetylene (C#CCC(=O)O) + aminomethylbenzene (NCc1ccccc1): 10.0
- C#CCC(=O)NCc1ccccc1 + chlorine (ClCl) -> C#CCC(=O)NCc1ccc(Cl)cc1 + hydrogen chloride (Cl): -29.5
- C#CCC(=O)NCc1ccccc1 + methane (C) -> propyne (C#CC) + CC(=O)NCc1ccccc1: 2.2
- COC(=O)CN(C)C(=O)CBr + methane (C) -> CN(C)C(=O)CBr + methyl acetate (COC(C)=O): 3.2
- COC(=O)CN(C)C(=O)CBr + chlorine (ClCl) -> COC(=O)CN(C)C(=O)C(Cl)Br + hydrogen chloride (Cl): -23.0
- COC(=O)CN(C)C(=O)CBr + water (O) -> CN(CC(=O)O)C(=O)CBr + methanol (CO): 5.2
- COC(=O)CN(C)C(=O)CBr + hydrogen chloride (Cl) -> COC(=O)CN(C)C(=O)CCl + hydrogen bromide (Br): 2.7
- O=P(O)(O)Oc1cccc(C2CC2)c1 + chlorine (ClCl) -> O=P(O)(O)Oc1cccc(C2CC2Cl)c1 + hydrogen chloride (Cl): -28.5
- O=P(O)(O)Oc1cccc(C2CC2)c1 + water (O) -> phosphoric acid (O=P(O)(O)O) + Oc1cccc(C2CC2)c1: -0.8
- O=P(O)(O)Oc1cccc(C2CC2)c1 + nitric acid (O[N+](=O)[O-]) -> O=[N+]([O-])c1cc(OP(=O)(O)O)cc(C2CC2)c1 + water (O): -30.0
- O=P(O)(O)Oc1cccc(C2CC2)c1 + hydrogen ([H][H]) -> CCCc1cccc(OP(=O)(O)O)c1: -35.6
- CC1CNC(C(C)C)N(C(C)(C)C)C1 + chlorine (ClCl) -> CC1CNC(Cl)(C(C)C)N(C(C)(C)C)C1 + hydrogen chloride (Cl): -29.9
- CC1CNC(C(C)C)N(C(C)(C)C)C1 + methane (C) -> ethane (CC) + CCC1NCC(C)CN1C(C)(C)C: 4.9
- CC1CNC(C(C)C)N(C(C)(C)C)C1 + chlorine (ClCl) -> CC(C)C1NCC(C)C(Cl)N1C(C)(C)C + hydrogen chloride (Cl): -33.1
- CCOC1CC(C(=O)N(C(=O)O)c2cc[nH]n2)(C(F)(F)F)OC1N + nitric acid (O[N+](=O)[O-]) -> CCOC1CC(C(=O)N(C(=O)O)c2cc([N+](=O)[O-])[nH]n2)(C(F)(F)F)OC1N + water (O): -23.7
- CCOC1CC(C(=O)N(C(=O)O)c2cc[nH]n2)(C(F)(F)F)OC1N + methylamine (CN) -> CCOC1CC(C(=O)N(C(=O)NC)c2cc[nH]n2)(C(F)(F)F)OC1N + water (O): -9.8
- CCOC1CC(C(=O)N(C(=O)O)c2cc[nH]n2)(C(F)(F)F)OC1N + chlorine (ClCl) -> CCOC1CC(C(=O)N(C(=O)O)c2cc(Cl)[nH]n2)(C(F)(F)F)OC1N + hydrogen chloride (Cl): -21.4
- CCOC1CC(C(=O)N(C(=O)O)c2cc[nH]n2)(C(F)(F)F)OC1N + chlorine (ClCl) -> CC(Cl)OC1CC(C(=O)N(C(=O)O)c2cc[nH]n2)(C(F)(F)F)OC1N + hydrogen chloride (Cl): -30.7